Computed electron affinities of radicals (isolated molecules, 298.15 K, ±1.9 kJ/mol)

| radical | anion | electron affinity (kJ/mol) |
| --- | --- | --- |
| C=CCCCCCC[NH] | C=CCCCCCC[NH-] | 75.8 |
| N#C[CH]CCCC#N | N#C[CH-]CCCC#N | 178.6 |
| N#Cc1cscc1[O] | N#Cc1cscc1[O-] | 264.1 |
| [O]Cc1nnno1 | [O-]Cc1nnno1 | 278.1 |